## Reaction enthalpies from bond strengths (computed, isolated molecules, 298.15 K, bond dissociation enthalpies in kJ/mol, machine-learned potential, ±1.8 kJ/mol)

Fc1c[nH]c(F)n1 + [H][H] -> Fc1ncc[nH]1 + F
Broken: C-F in Fc1c[nH]c(F)n1 542, H-H in [H][H] 435
Formed: C-H in Fc1ncc[nH]1 495, F-H in F 570
ΔH = 977 - 1065 = -88 kJ/mol

N#CCC(=O)NCC=O + N -> NC=O + CNC(=O)CC#N
Broken: C-C in N#CCC(=O)NCC=O 322, N-H in N 449
Formed: C-N in NC=O 416, C-H in CNC(=O)CC#N 394
ΔH = 771 - 810 = -39 kJ/mol

C#CC(C)Cl + OO -> C#CC(C)(O)Cl + O
Broken: C-H in C#CC(C)Cl 359, O-O in OO 210
Formed: C-O in C#CC(C)(O)Cl 352, H-O in O 496
ΔH = 569 - 848 = -279 kJ/mol